# Computed proton affinities of NCCNC(=O)OCN (gas phase, 298.15 K, ±0.02 eV)

ion formed,atom,proton affinity (eV)
NCOC(=O)NCC[NH3+],N,10.078
NCCNC(=O)OC[NH3+],N,9.619